Torsional energies of C#CCc1ccnc(CC#C)n1 (calculated, gas phase, the rest relaxed at each angle, atoms numbered as in the SMILES, hydrogens last, from a machine-learned potential, ±0.4 kJ/mol)

N7-C8-C9-C10 angle (degrees): relative energy (kJ/mol)
- -165: 1.9
- -150: 1.7
- -135: 1.3
- -120: 0.7
- -105: 0.1
- -90: 0.0
- -75: 0.4
- -60: 1.2
- -45: 2.1
- -30: 2.8
- -15: 3.2
- 0: 3.3
- 15: 3.2
- 30: 2.8
- 45: 2.1
- 60: 1.2
- 75: 0.4
- 90: 0.0
- 105: 0.1
- 120: 0.7
- 135: 1.3
- 150: 1.7
- 165: 1.9
- 180: 2.0